Enthalpies of isomers of C19H31NO2SSi, computed (isolated molecules, 298.15 K, ±0.015 eV)

isomer	relative enthalpy (eV)
CC(=O)Nc1ccc(C[C@H]([C@@H]2CCSC2)[Si](C)(C)C)cc1CCO	0.000
CC(=O)Nc1ccc(C[C@H]([C@H]2CCSC2)[Si](C)(C)C)cc1CCO	0.001